**Conformers, computed (isolated molecules, atoms numbered as in the SMILES, hydrogens last, machine-learned potential, ±0.4 kJ/mol)**

**CC#C/C=C\C=C\OC**

conformer	shape	ΔE (kJ/mol)
1	C4-C5-C6-C7 180°; C6-C7-O8-C9 0°	0.0
2	C4-C5-C6-C7 -179°; C6-C7-O8-C9 -172°	9.8
3	C4-C5-C6-C7 7°; C6-C7-O8-C9 1°	14.5
4	C4-C5-C6-C7 2°; C6-C7-O8-C9 -179°	20.5

**CC#C/C=C/C=C/OC(F)(F)F**

conformer	shape	ΔE (kJ/mol)
1	C4-C5-C6-C7 -180°; C6-C7-O8-C9 180°; C7-O8-C9-F10 -60°	0.0
2	C4-C5-C6-C7 180°; C6-C7-O8-C9 1°; C7-O8-C9-F10 60°	5.3
3	C4-C5-C6-C7 -34°; C6-C7-O8-C9 176°; C7-O8-C9-F10 -179°	12.7
4	C4-C5-C6-C7 -37°; C6-C7-O8-C9 -4°; C7-O8-C9-F10 63°	18.2

**CC#C/C=C/C=C\OC(F)(F)F**

conformer	shape	ΔE (kJ/mol)
1	C4-C5-C6-C7 180°; C6-C7-O8-C9 177°; C7-O8-C9-F10 -60°	0.0
2	C4-C5-C6-C7 180°; C6-C7-O8-C9 -180°; C7-O8-C9-F10 -61°	0.0
3	C4-C5-C6-C7 -1°; C6-C7-O8-C9 -174°; C7-O8-C9-F10 -59°	10.8
4	C4-C5-C6-C7 1°; C6-C7-O8-C9 172°; C7-O8-C9-F10 60°	10.8
5	C4-C5-C6-C7 180°; C6-C7-O8-C9 -1°; C7-O8-C9-F10 -60°	22.0